Conformers, computed (isolated molecules, atoms numbered as in the SMILES, hydrogens last, machine-learned potential, ±0.4 kJ/mol)

**C=C/C=C(\C)C(=O)C#N**

conformer	shape	energy above the lowest (kJ/mol)
1	C1-C2-C3-C4 180°; C3-C4-C6-O7 180°	0.0
2	C1-C2-C3-C4 -180°; C3-C4-C6-O7 0°	12.0
3	C1-C2-C3-C4 35°; C3-C4-C6-O7 179°	13.9
4	C1-C2-C3-C4 36°; C3-C4-C6-O7 2°	26.0

16
C=C/C=C(\C)C(=O)C#N conformer 1, 0.0 kJ/mol
C -1.209 2.568 -0.521
C -1.107 1.231 -0.506
C 0.055 0.564 0.041
C 0.255 -0.771 0.106
C -0.682 -1.835 -0.372
C 1.502 -1.274 0.697
O 1.774 -2.450 0.804
C 2.477 -0.270 1.186
N 3.247 0.503 1.571
H -2.077 3.061 -0.931
H -0.420 3.192 -0.123
H -1.909 0.632 -0.912
H 0.828 1.218 0.431
H -0.197 -2.449 -1.130
H -0.944 -2.502 0.449
H -1.592 -1.416 -0.788

16
C=C/C=C(\C)C(=O)C#N conformer 2, 12.0 kJ/mol
C 2.509 1.791 -0.384
C 1.246 1.347 -0.451
C 0.848 0.098 0.159
C -0.388 -0.444 0.156
C -1.611 0.138 -0.486
C -0.525 -1.740 0.858
O 0.360 -2.342 1.423
C -1.886 -2.330 0.849
N -2.947 -2.790 0.839
H 2.803 2.724 -0.842
H 3.272 1.223 0.131
H 0.504 1.936 -0.972
H 1.623 -0.460 0.672
H -1.394 1.083 -0.974
H -2.394 0.310 0.253
H -2.020 -0.543 -1.232

16
C=C/C=C(\C)C(=O)C#N conformer 3, 13.9 kJ/mol
C -1.757 -0.205 -1.752
C -1.077 -1.121 -1.051
C 0.110 -0.869 -0.241
C 0.393 0.235 0.484
C -0.481 1.437 0.652
C 1.671 0.282 1.213
O 2.043 1.225 1.875
C 2.553 -0.906 1.121
N 3.257 -1.823 1.069
H -2.607 -0.495 -2.351
H -1.463 0.833 -1.776
H -1.381 -2.158 -1.120
H 0.825 -1.684 -0.209
H -1.526 1.176 0.501
H -0.216 2.218 -0.062
H -0.345 1.855 1.646

16
C=C/C=C(\C)C(=O)C#N conformer 4, 26.0 kJ/mol
C 0.761 2.331 -0.760
C 0.062 2.047 0.346
C -0.660 0.810 0.610
C -0.314 -0.443 0.247
C 0.934 -0.838 -0.483
C -1.265 -1.507 0.652
O -2.316 -1.339 1.228
C -0.872 -2.894 0.304
N -0.573 -3.979 0.036
H 0.840 1.636 -1.582
H 1.239 3.292 -0.875
H -0.036 2.813 1.106
H -1.569 0.900 1.194
H 1.315 -1.789 -0.115
H 0.751 -0.958 -1.552
H 1.704 -0.082 -0.356

**OC[C@@H](Cl)c1ccc(C(F)(F)F)cc1**

conformer	shape	energy above the lowest (kJ/mol)
1	H15-O1-C2-C3 -59°; O1-C2-C3-Cl4 61°; C2-C3-C5-C6 -70°; C7-C8-C9-F10 159°	0.0
2	H15-O1-C2-C3 67°; O1-C2-C3-Cl4 176°; C2-C3-C5-C6 107°; C7-C8-C9-F10 33°	3.0
3	H15-O1-C2-C3 57°; O1-C2-C3-Cl4 -56°; C2-C3-C5-C6 154°; C7-C8-C9-F10 -31°	5.4
4	H15-O1-C2-C3 175°; O1-C2-C3-Cl4 174°; C2-C3-C5-C6 108°; C7-C8-C9-F10 -26°	8.8
5	H15-O1-C2-C3 174°; O1-C2-C3-Cl4 174°; C2-C3-C5-C6 110°; C7-C8-C9-F10 29°	8.9

**C=C[C@@H](OC/C=C/OC)c1ccc(Cl)cc1**

conformer	shape	energy above the lowest (kJ/mol)
1	C1-C2-C3-O4 -1°; C2-C3-O4-C5 -174°; C3-O4-C5-C6 65°; O4-C5-C6-C7 -117°; C6-C7-O8-C9 1°	0.0
2	C1-C2-C3-O4 -1°; C2-C3-O4-C5 -169°; C3-O4-C5-C6 178°; O4-C5-C6-C7 116°; C6-C7-O8-C9 1°	3.7
3	C1-C2-C3-O4 -132°; C2-C3-O4-C5 -166°; C3-O4-C5-C6 177°; O4-C5-C6-C7 114°; C6-C7-O8-C9 1°	4.1
4	C1-C2-C3-O4 126°; C2-C3-O4-C5 -166°; C3-O4-C5-C6 -176°; O4-C5-C6-C7 116°; C6-C7-O8-C9 1°	5.6
5	C1-C2-C3-O4 0°; C2-C3-O4-C5 -110°; C3-O4-C5-C6 -71°; O4-C5-C6-C7 115°; C6-C7-O8-C9 0°	8.6